## Vibrations (calculated, isolated molecules, harmonic)

### C#CCOC(=O)[C@@H](O)C=O, C6H6O4

Harmonic vibrations (cm^-1): 33, 48, 71, 128, 184, 227, 283, 293, 320, 340, 430, 490, 529, 646, 675, 692, 730, 772, 843, 890, 956, 1022, 1040, 1060, 1187, 1238, 1297, 1318, 1341, 1385, 1409, 1428, 1485, 1773, 1794, 2186, 3020, 3035, 3092, 3153, 3463, 3717
Zero-point energy: 71.5 kcal/mol
Entropy at 298.15 K (vibrations below 60 cm^-1 counted as 60): 422.1 J/(mol K)
Rotational constants (GHz): 2.213, 0.831, 0.754

### C#CCOC(=O)[C@@H](O)CC, C7H10O3

Harmonic vibrations (cm^-1): 31, 72, 83, 102, 143, 199, 230, 237, 305, 312, 343, 389, 417, 528, 545, 650, 655, 690, 780, 819, 879, 938, 994, 1012, 1020, 1043, 1094, 1113, 1180, 1259, 1269, 1281, 1313, 1349, 1384, 1403, 1422, 1463, 1490, 1502, 1508, 1514, 1783, 2192, 3024, 3040, 3061, 3075, 3101, 3118, 3121, 3135, 3463, 3756
Zero-point energy: 101.3 kcal/mol
Entropy at 298.15 K (vibrations below 60 cm^-1 counted as 60): 438.4 J/(mol K)
Rotational constants (GHz): 2.468, 0.718, 0.627

### C#CCOC(=O)[C@@H](O)CN, C6H9NO3

Harmonic vibrations (cm^-1): 36, 83, 97, 103, 160, 215, 229, 265, 313, 321, 352, 418, 441, 546, 558, 646, 654, 688, 817, 863, 900, 939, 993, 1020, 1026, 1043, 1091, 1142, 1212, 1256, 1268, 1281, 1334, 1365, 1404, 1429, 1470, 1500, 1508, 1653, 1790, 2191, 3014, 3032, 3075, 3107, 3122, 3464, 3516, 3605, 3741
Zero-point energy: 94.8 kcal/mol
Entropy at 298.15 K (vibrations below 60 cm^-1 counted as 60): 431.3 J/(mol K)
Rotational constants (GHz): 2.563, 0.718, 0.631

### C#CCOC(=O)[C@@H](O)N(C)C, C7H11NO3

Harmonic vibrations (cm^-1): 33, 48, 74, 88, 161, 219, 230, 237, 249, 273, 300, 343, 383, 400, 413, 444, 580, 633, 645, 677, 690, 786, 892, 922, 954, 1019, 1050, 1077, 1086, 1091, 1120, 1191, 1222, 1251, 1283, 1312, 1321, 1394, 1404, 1445, 1464, 1478, 1487, 1491, 1503, 1514, 1529, 1791, 2186, 2992, 2996, 3069, 3084, 3086, 3090, 3123, 3126, 3151, 3464, 3753
Zero-point energy: 112.0 kcal/mol
Entropy at 298.15 K (vibrations below 60 cm^-1 counted as 60): 456.9 J/(mol K)
Rotational constants (GHz): 1.871, 0.704, 0.627

### C#CCOC(=O)[C@@H](O)NC(C)=O, C7H9NO4

Harmonic vibrations (cm^-1): 23, 32, 61, 73, 84, 116, 146, 155, 238, 283, 297, 311, 353, 424, 495, 506, 541, 558, 626, 650, 673, 691, 724, 806, 929, 978, 1004, 1018, 1020, 1041, 1064, 1101, 1169, 1237, 1268, 1270, 1300, 1388, 1402, 1408, 1456, 1482, 1499, 1502, 1560, 1727, 1795, 2194, 3056, 3062, 3075, 3122, 3148, 3153, 3464, 3623, 3745
Zero-point energy: 100.2 kcal/mol
Entropy at 298.15 K (vibrations below 60 cm^-1 counted as 60): 483.8 J/(mol K)
Rotational constants (GHz): 2.889, 0.379, 0.347